**Computed reaction enthalpies from bond strengths (gas phase, 298.15 K, bond dissociation enthalpies in kJ/mol, ±3 kJ/mol)**

CN(Cc1ccccc1)C(=O)CBr + ammonia, N -> NBr + CC(=O)N(C)Cc1ccccc1: ΔH 90.7 kJ/mol
  broken: Br-C in CN(Cc1ccccc1)C(=O)CBr 274.2, N-H in ammonia, N 448.6
  formed: Br-N in NBr 217.8, C-H in CC(=O)N(C)Cc1ccccc1 414.3

CN(Cc1ccccc1)C(=O)CC(=O)O + hydrogen chloride, Cl -> CN(Cc1cccc(Cl)c1)C(=O)CC(=O)O + hydrogen, [H][H]: ΔH 63.1 kJ/mol
  broken: C-H in CN(Cc1ccccc1)C(=O)CC(=O)O 472.2, Cl-H in hydrogen chloride, Cl 431.1
  formed: C-Cl in CN(Cc1cccc(Cl)c1)C(=O)CC(=O)O 404.8, H-H in hydrogen, [H][H] 435.4